**Reaction energies (calculated, isolated molecules, 298.15 K, ±2 kJ/mol)**

reaction,reaction enthalpy (kJ/mol),ΔG (kJ/mol),log10 K
CCNCC → CC=NCC + [H][H],80,44,-7.6
CC=NCCCl + Cl → CC=NCC + ClCl,120,119,-20.8
CC=NC + COC(C)=O → CC=NCC(=O)OC + C,-4,7,-1.2
CCNCC(=O)OC → CC=NCC(=O)OC + [H][H],92,55,-9.7
CC=NCC(C)(O)O → CC=NCC(C)=O + O,36,-15,2.7
C=NCC(C)=O + CC → CC=NCC(C)=O + C,-37,-34,6.0
CC=NCCCC → CC=NCC1CC1 + [H][H],149,116,-20.4
CC=NC(Cl)C1CC1 + Cl → CC=NCC1CC1 + ClCl,131,128,-22.4